Calculated proton affinities (gas phase, 298.15 K, machine-learned potential, ±0.5 kcal/mol):

**CS(=O)(=O)N1CCCCC1**

ion formed              atom  proton affinity (kcal/mol)
CS(=O)(=[OH+])N1CCCCC1  O     198.8

**CSC1CCN(Br)CC1**

ion formed          atom  proton affinity (kcal/mol)
CSC1CC[NH+](Br)CC1  N     217.4
C[SH+]C1CCN(Br)CC1  S     201.2

**CSC1CCN(C#N)CC1**

ion formed           atom  proton affinity (kcal/mol)
CSC1CCN(C#[NH+])CC1  N     209.8
CSC1CC[NH+](C#N)CC1  N     196.1
C[SH+]C1CCN(C#N)CC1  S     196.1

**CSC1CCN(C(=O)O)CC1**

ion formed              atom  proton affinity (kcal/mol)
CSC1CCN(C(O)=[OH+])CC1  O     207.6
C[SH+]C1CCN(C(=O)O)CC1  S     201.5

**CSC1CCN(C(C)(C)C)CC1**

ion formed                atom  proton affinity (kcal/mol)
CSC1CC[NH+](C(C)(C)C)CC1  N     238.7
C[SH+]C1CCN(C(C)(C)C)CC1  S     208.5